Calculated positions (Å) and forces (kcal/mol/Å, ±0.2), one bond to hydrogen stretched or pressed. Atoms in the order of the SMILES, hydrogens last

molecule,bond,relaxed length (Å),length (Å),"force on H, away from its neighbour (kcal/mol/Å)",energy above the relaxed shape (kcal/mol)
O=C1N[C@@H]([C@H]2CO2)[C@H]1[SiH3],N3–H10,1.007,1.107,-77.0,4.3
CC(C)CC(=O)S,C3–H12,1.092,1.004,85.1,3.4
O=C1CCC[C@@H]1Cc1ccccc1,C13–H27,1.082,1.406,-110.8,24.2

O=C1N[C@@H]([C@H]2CO2)[C@H]1[SiH3]

atom x y z Fx Fy Fz
O1 -1.346 3.010 -0.037 -0.2 -0.1 0.6
C2 -1.013 1.878 -0.258 -0.7 3.2 -1.4
N3 -0.491 1.256 -1.361 10.1 22.9 -69.5
C4 -0.485 -0.086 -0.781 0.1 -1.5 0.1
C5 0.854 -0.750 -0.774 0.0 0.0 -0.4
C6 0.962 -2.205 -0.731 -0.2 -0.5 0.3
O7 1.172 -1.495 -1.953 0.0 0.3 0.0
C8 -0.986 0.566 0.547 1.4 -0.1 -1.6
Si9 0.116 0.590 2.068 -0.3 0.3 0.0
H10 -0.348 1.610 -2.400 -10.2 -24.2 72.4
H11 -1.216 -0.756 -1.236 -0.1 -0.3 -0.1
H12 1.677 -0.152 -0.395 0.0 0.0 0.0
H13 0.058 -2.801 -0.700 0.0 0.2 0.0
H14 1.847 -2.660 -0.307 0.2 -0.1 0.0
H15 -1.991 0.247 0.824 -0.1 0.0 -0.3
H16 0.352 -0.792 2.530 0.1 -0.1 0.0
H17 1.410 1.218 1.741 0.0 -0.1 0.0
H18 -0.558 1.355 3.129 0.0 0.0 -0.1

CC(C)CC(=O)S

atom x y z Fx Fy Fz
C1 -1.530 0.066 0.496 -0.7 0.1 -0.4
C2 -0.181 0.709 0.205 0.3 2.4 -2.1
C3 0.327 1.480 1.416 -9.4 49.6 -62.2
C4 0.845 -0.341 -0.206 0.2 -0.2 0.5
C5 0.513 -1.018 -1.516 -0.3 0.0 -0.9
O6 -0.077 -0.492 -2.422 0.4 -0.4 0.8
S7 1.128 -2.696 -1.608 0.0 0.2 0.1
H8 -2.258 0.820 0.794 0.1 -0.2 0.0
H9 -1.442 -0.655 1.312 -0.1 -0.1 0.2
H10 -1.922 -0.451 -0.379 0.2 0.0 0.5
H11 -0.299 1.400 -0.633 0.0 -0.8 0.2
H12 0.450 0.866 2.201 10.3 -52.3 66.3
H13 1.285 1.959 1.211 -0.5 0.9 -1.3
H14 -0.382 2.254 1.706 -0.1 0.9 -1.3
H15 0.961 -1.096 0.577 0.0 -0.1 -0.3
H16 1.828 0.119 -0.347 -0.2 0.1 0.1
H17 0.742 -2.869 -2.878 -0.1 0.1 0.0

O=C1CCC[C@@H]1Cc1ccccc1

atom x y z Fx Fy Fz
O1 -0.572 -2.708 -0.517 0.8 -1.6 0.4
C2 0.262 -2.072 0.081 0.7 -0.4 0.2
C3 0.548 -2.153 1.569 0.1 -0.6 -0.5
C4 1.874 -1.413 1.741 -0.5 0.9 0.3
C5 1.824 -0.333 0.651 -0.4 -0.5 -0.1
C6 1.207 -1.051 -0.550 -0.2 0.3 0.4
C7 0.539 -0.196 -1.629 1.0 0.5 0.1
C8 -0.508 0.744 -1.093 -0.9 -8.9 -2.5
C9 -0.199 2.078 -0.827 -1.7 1.1 0.6
C10 -1.157 2.948 -0.318 -0.1 0.3 0.0
C11 -2.445 2.492 -0.064 2.4 0.3 -0.7
C12 -2.767 1.165 -0.327 -3.9 -6.4 -0.5
C13 -1.808 0.298 -0.839 -24.0 -89.9 -19.2
H14 -0.261 -1.614 2.068 -0.2 0.1 0.2
H15 0.529 -3.183 1.920 0.0 0.5 -0.1
H16 2.001 -0.997 2.737 0.2 -0.1 -0.1
H17 2.708 -2.091 1.554 0.2 -0.3 -0.2
H18 1.168 0.479 0.970 -0.1 0.0 0.0
H19 2.801 0.093 0.431 0.2 0.2 0.0
H20 1.986 -1.656 -1.031 0.1 -0.1 -0.1
H21 1.308 0.381 -2.146 0.1 -0.1 0.0
H22 0.089 -0.871 -2.357 -0.5 0.1 0.0
H23 0.801 2.440 -1.030 0.0 -0.6 0.0
H24 -0.899 3.981 -0.129 0.0 -0.2 0.2
H25 -3.195 3.166 0.325 -0.3 -0.4 0.2
H26 -3.770 0.806 -0.141 0.1 0.3 -0.1
H27 -2.143 -1.039 -1.115 26.7 105.4 21.4